Reaction thermochemistry (computed, gas phase, 298.15 K, ±3 kJ/mol):

| reaction | type | reaction enthalpy (kJ/mol) | ΔG (kJ/mol) |
| --- | --- | --- | --- |
| BCC(O)CO ⇌ BCC1CO1 + water (O) | reverse of the opening of the epoxide with water | 93.8 | 48.7 |
| BC(Cl)C1CO1 + hydrogen chloride (Cl) ⇌ BCC1CO1 + chlorine (ClCl) | reverse of the chlorination of a saturated carbon | 123.5 | 119.8 |
| BCC1(Cl)CO1 + hydrogen chloride (Cl) ⇌ BCC1CO1 + chlorine (ClCl) | reverse of the chlorination of a saturated carbon | 133.5 | 131.1 |
| BC + methyloxirane (CC1CO1) ⇌ BCC1CO1 + methane (C) | reverse of the exchange of groups with methane | -4.0 | 3.4 |
| CC1CCCC1S + formic acid (O=CO) ⇌ O=C(O)C1CCCC1S + methane (C) | reverse of the exchange of groups with methane | -35.9 | -25.4 |
| mercaptocyclopentane (SC1CCCC1) + carbon dioxide (O=C=O) ⇌ O=C(O)C1CCCC1S | reverse of the loss of carbon dioxide | 21.6 | 67.8 |
| O=C(O)C1CCC(Cl)C1S + hydrogen chloride (Cl) ⇌ O=C(O)C1CCCC1S + chlorine (ClCl) | reverse of the chlorination of a saturated carbon | 131.6 | 128.7 |
| CNC(=O)C1CCCC1S + water (O) ⇌ O=C(O)C1CCCC1S + methylamine (CN) | reverse of the condensation of the acid with methylamine | 32.1 | 29.9 |
| CCCCCN(C)CCl + hydrogen chloride (Cl) ⇌ CCCCCN(C)C + chlorine (ClCl) | reverse of the chlorination of a saturated carbon | 145.8 | 144.1 |
| CCCCC(Cl)N(C)C + hydrogen chloride (Cl) ⇌ CCCCCN(C)C + chlorine (ClCl) | reverse of the chlorination of a saturated carbon | 154.8 | 152.7 |
| pentane (CCCCC) + trimethylamine (CN(C)C) ⇌ CCCCCN(C)C + methane (C) | reverse of the exchange of groups with methane | -14.7 | -10.7 |
| C#CC1(CCl)OCCO1 + hydrogen chloride (Cl) ⇌ C#CC1(C)OCCO1 + chlorine (ClCl) | reverse of the chlorination of a saturated carbon | 105.9 | 102.8 |
| C#CC1(C)OCC(Cl)O1 + hydrogen chloride (Cl) ⇌ C#CC1(C)OCCO1 + chlorine (ClCl) | reverse of the chlorination of a saturated carbon | 134.8 | 130.9 |
| acetylene (C#C) + CC1(C)OCCO1 ⇌ C#CC1(C)OCCO1 + methane (C) | reverse of the exchange of groups with methane | -7.2 | -10.0 |
| C=CC1(C)OCCO1 ⇌ C#CC1(C)OCCO1 + hydrogen ([H][H]) | reverse of the hydrogenation of the C#C bond to C=C | 183.7 | 145.5 |
| Clc1ccncc1 + hydrogen bromide (Br) ⇌ Brc1ccncc1 + hydrogen chloride (Cl) | reverse of the exchange of bromine for chlorine | -3.8 | -3.9 |
| O=[N+]([O-])c1cc(Br)ccn1 + water (O) ⇌ Brc1ccncc1 + nitric acid (O[N+](=O)[O-]) | reverse of the nitration of the aromatic ring with nitric acid | 113.9 | 110.2 |
| Clc1cc(Br)ccn1 + hydrogen chloride (Cl) ⇌ Brc1ccncc1 + chlorine (ClCl) | reverse of the chlorination of the aromatic ring | 125.8 | 125.6 |
| Clc1cnccc1Br + hydrogen chloride (Cl) ⇌ Brc1ccncc1 + chlorine (ClCl) | reverse of the chlorination of the aromatic ring | 111.6 | 111.0 |
| NC(=O)N1CCC(C=O)C1 ⇌ N#CN1CCC(C=O)C1 + water (O) | reverse of the addition of water to the C≡N bond | 135.3 | 85.8 |
| N#CN1CCC(Cl)(C=O)C1 + hydrogen chloride (Cl) ⇌ N#CN1CCC(C=O)C1 + chlorine (ClCl) | reverse of the chlorination of a saturated carbon | 120.3 | 117.3 |
| N#CN1CCC(C(=O)O)C1 + water (O) ⇌ N#CN1CCC(C=O)C1 + hydrogen peroxide (OO) | reverse of the oxidation of the C(=O)-H group with hydrogen peroxide | 368.8 | 361.8 |
| N#CC(O)C1CCN(C#N)C1 ⇌ N#CN1CCC(C=O)C1 + hydrogen cyanide (C#N) | reverse of the addition of hydrogen cyanide to the carbonyl group | 56.8 | 10.5 |